## Reaction enthalpies from bond strengths, calculated (gas phase, 298.15 K, bond dissociation enthalpies in kcal/mol, ±0.5 kcal/mol)

O=CC(O)C(=O)CO + F (hydrogen fluoride) -> OCF + O=CC(O)C=O: ΔH 13.3 kcal/mol
  broken: C-C in O=CC(O)C(=O)CO 84.4, F-H in F (hydrogen fluoride) 136.3
  formed: C-F in OCF 116.6, C-H in O=CC(O)C=O 90.8

COCNC(=O)CCN + CCl (chloromethane) -> CCC(=O)NCOC + NCCl: ΔH -3.5 kcal/mol
  broken: C-C in COCNC(=O)CCN 81.3, C-Cl in CCl (chloromethane) 83.6
  formed: C-C in CCC(=O)NCOC 86.5, C-Cl in NCCl 81.9